Electron affinities of radicals, calculated (gas phase, 298.15 K, ±0.5 kcal/mol):

radical: anion, electron affinity (kcal/mol)
Cc1ccc(C(=O)[CH]C(=O)CC#N)cc1: Cc1ccc(C(=O)[CH-]C(=O)CC#N)cc1, 79.9
Cc1ccc(C(=O)CC(=O)[CH]C#N)cc1: Cc1ccc(C(=O)CC(=O)[CH-]C#N)cc1, 72.3
Cc1ccc(C(=O)[CH]C(=O)O)cc1: Cc1ccc(C(=O)[CH-]C(=O)O)cc1, 76.8
Cc1ccc(C(=O)CC([O])=O)cc1: Cc1ccc(C(=O)CC(=O)[O-])cc1, 88.4
N#CC(=O)[CH]C(=O)C(F)F: N#CC(=O)[CH-]C(=O)C(F)F, 95.5
N#CC(=O)CC(=O)[C](F)F: N#CC(=O)CC(=O)[C-](F)F, 57.2
N#CC(=O)[CH]C(=O)S: N#CC(=O)[CH-]C(=O)S, 90.0
N#CC(=O)CC(=O)[S]: N#CC(=O)CC(=O)[S-], 84.5
[NH]C(=O)C(=O)CC(=O)CCO: [NH-]C(=O)C(=O)CC(=O)CCO, 90.2
NC(=O)C(=O)[CH]C(=O)CCO: NC(=O)C(=O)[CH-]C(=O)CCO, 81.1
NC(=O)C(=O)CC(=O)[CH]CO: NC(=O)C(=O)CC(=O)[CH-]CO, 64.9
NC(=O)C(=O)CC(=O)CC[O]: NC(=O)C(=O)CC(=O)CC[O-], 59.0
[NH]C(=O)C(=O)CC=O: [NH-]C(=O)C(=O)CC=O, 84.4
NC(=O)C(=O)[CH]C=O: NC(=O)C(=O)[CH-]C=O, 75.7